Calculated conformers (gas phase, atoms numbered as in the SMILES, hydrogens last, ±0.004 eV):

**COC(=O)C[C@H](O)C1CCC1**

conformer: shape | relative energy (eV)
1: C1-O2-C3-O4 1°; O2-C3-C5-C6 -165°; C3-C5-C6-O7 -61°; C5-C6-O7-H18 59°; C5-C6-C8-C9 173°; hydrogen bond O7-H···O4 2.05 Å | 0.000
2: C1-O2-C3-O4 1°; O2-C3-C5-C6 -167°; C3-C5-C6-O7 -62°; C5-C6-O7-H18 61°; C5-C6-C8-C9 -172°; hydrogen bond O7-H···O4 2.09 Å | 0.006
3: C1-O2-C3-O4 1°; O2-C3-C5-C6 -166°; C3-C5-C6-O7 -63°; C5-C6-O7-H18 60°; C5-C6-C8-C9 -75°; hydrogen bond O7-H···O4 2.07 Å | 0.034
4: C1-O2-C3-O4 -1°; O2-C3-C5-C6 155°; C3-C5-C6-O7 62°; C5-C6-O7-H18 -56°; C5-C6-C8-C9 -169°; hydrogen bond O7-H···O4 2.05 Å | 0.037
5: C1-O2-C3-O4 0°; O2-C3-C5-C6 128°; C3-C5-C6-O7 61°; C5-C6-O7-H18 -41°; C5-C6-C8-C9 73°; hydrogen bond O7-H···O4 2.00 Å | 0.045

**COC(=O)C[C@H](O)Cl**

1: C1-O2-C3-O4 1°; O2-C3-C5-C6 143°; C3-C5-C6-O7 58°; C5-C6-O7-H15 -45°; hydrogen bond O7-H···O4 1.93 Å | 0.000
2: C1-O2-C3-O4 -3°; O2-C3-C5-C6 -46°; C3-C5-C6-O7 68°; C5-C6-O7-H15 -48° | 0.091
3: C1-O2-C3-O4 0°; O2-C3-C5-C6 144°; C3-C5-C6-O7 -69°; C5-C6-O7-H15 171° | 0.119
4: C1-O2-C3-O4 1°; O2-C3-C5-C6 -151°; C3-C5-C6-O7 -170°; C5-C6-O7-H15 179° | 0.123
5: C1-O2-C3-O4 1°; O2-C3-C5-C6 -168°; C3-C5-C6-O7 -61°; C5-C6-O7-H15 61°; hydrogen bond O7-H···O4 2.03 Å | 0.145

**COC(=O)C[C@H](O)[N+](=O)[O-]**

1: C1-O2-C3-O4 1°; O2-C3-C5-C6 131°; C3-C5-C6-O7 53°; C5-C6-O7-H17 -38°; C5-C6-N8-O9 -86°; hydrogen bond O7-H···O4 1.93 Å | 0.000
2: C1-O2-C3-O4 0°; O2-C3-C5-C6 162°; C3-C5-C6-O7 53°; C5-C6-O7-H17 -51°; C5-C6-N8-O9 -66°; hydrogen bond O7-H···O4 1.96 Å | 0.002
3: C1-O2-C3-O4 -1°; O2-C3-C5-C6 -150°; C3-C5-C6-O7 -165°; C5-C6-O7-H17 -168°; C5-C6-N8-O9 -27° | 0.051
4: C1-O2-C3-O4 1°; O2-C3-C5-C6 -161°; C3-C5-C6-O7 62°; C5-C6-O7-H17 -129°; C5-C6-N8-O9 -50°; hydrogen bond O7-H···O10 1.94 Å | 0.077
5: C1-O2-C3-O4 -1°; O2-C3-C5-C6 145°; C3-C5-C6-O7 -69°; C5-C6-O7-H17 -80°; C5-C6-N8-O9 -79° | 0.082

**COC(=O)C[C@H](O)[SiH3]**

1: C1-O2-C3-O4 1°; O2-C3-C5-C6 -170°; C3-C5-C6-O7 -62°; C5-C6-O7-H15 62°; hydrogen bond O7-H···O4 2.09 Å | 0.000
2: C1-O2-C3-O4 -1°; O2-C3-C5-C6 157°; C3-C5-C6-O7 62°; C5-C6-O7-H15 -55°; hydrogen bond O7-H···O4 2.03 Å | 0.055
3: C1-O2-C3-O4 1°; O2-C3-C5-C6 53°; C3-C5-C6-O7 -73°; C5-C6-O7-H15 50° | 0.101
4: C1-O2-C3-O4 -2°; O2-C3-C5-C6 -55°; C3-C5-C6-O7 74°; C5-C6-O7-H15 -51° | 0.121
5: C1-O2-C3-O4 0°; O2-C3-C5-C6 144°; C3-C5-C6-O7 -68°; C5-C6-O7-H15 159° | 0.134

**COC(=O)C[C@H](O)[Si](C)(C)C**

1: C1-O2-C3-O4 1°; O2-C3-C5-C6 -172°; C3-C5-C6-O7 -61°; C5-C6-O7-H18 62°; C5-C6-Si8-C9 -179°; hydrogen bond O7-H···O4 2.10 Å | 0.000
2: C1-O2-C3-O4 -1°; O2-C3-C5-C6 133°; C3-C5-C6-O7 63°; C5-C6-O7-H18 -47°; C5-C6-Si8-C9 64°; hydrogen bond O7-H···O4 2.01 Å | 0.064
3: C1-O2-C3-O4 0°; O2-C3-C5-C6 54°; C3-C5-C6-O7 -73°; C5-C6-O7-H18 51°; C5-C6-Si8-C9 56° | 0.091
4: C1-O2-C3-O4 0°; O2-C3-C5-C6 -61°; C3-C5-C6-O7 73°; C5-C6-O7-H18 -49°; C5-C6-Si8-C9 -169° | 0.101
5: C1-O2-C3-O4 -1°; O2-C3-C5-C6 -137°; C3-C5-C6-O7 -168°; C5-C6-O7-H18 70°; C5-C6-Si8-C9 -173° | 0.138

**COC(=O)C[C@H](O)c1ccc(C)cc1**

1: C1-O2-C3-O4 2°; O2-C3-C5-C6 -164°; C3-C5-C6-O7 -61°; C5-C6-O7-H21 59°; C5-C6-C8-C9 -79°; hydrogen bond O7-H···O4 2.04 Å | 0.000
2: C1-O2-C3-O4 0°; O2-C3-C5-C6 139°; C3-C5-C6-O7 64°; C5-C6-O7-H21 -47°; C5-C6-C8-C9 -68°; hydrogen bond O7-H···O4 1.98 Å | 0.030
3: C1-O2-C3-O4 0°; O2-C3-C5-C6 -144°; C3-C5-C6-O7 -171°; C5-C6-O7-H21 -176°; C5-C6-C8-C9 77° | 0.074
4: C1-O2-C3-O4 1°; O2-C3-C5-C6 -151°; C3-C5-C6-O7 -170°; C5-C6-O7-H21 -175°; C5-C6-C8-C9 -103° | 0.074